## Reaction enthalpies from bond strengths, calculated (isolated molecules, 298.15 K, bond dissociation enthalpies in kJ/mol, machine-learned potential, ±3 kJ/mol)

Cc1ccc2cc([N+](=O)[O-])oc2c1 + hydrogen peroxide, OO → water, O + O=[N+]([O-])c1cc2ccc(CO)cc2o1; broken H-C in Cc1ccc2cc([N+](=O)[O-])oc2c1 371, O-O in hydrogen peroxide, OO 210; formed H-O in water, O 496, C-O in O=[N+]([O-])c1cc2ccc(CO)cc2o1 335; ΔH 581 - 831 = -250 kJ/mol